Calculated conformers (isolated molecules, atoms numbered as in the SMILES, hydrogens last, from a machine-learned potential, ±0.1 kcal/mol):

Oc1cc2ccccc2cc1Oc1cccnc1

| conformer | shape | relative energy (kcal/mol) |
| --- | --- | --- |
| 1 | H19-O1-C2-C3 179°; C10-C11-O12-C13 29°; C11-O12-C13-C14 50° | 0.00 |
| 2 | H19-O1-C2-C3 -179°; C10-C11-O12-C13 -44°; C11-O12-C13-C14 -36° | 0.08 |
| 3 | H19-O1-C2-C3 -179°; C10-C11-O12-C13 27°; C11-O12-C13-C14 -130° | 0.19 |
| 4 | H19-O1-C2-C3 2°; C10-C11-O12-C13 -114°; C11-O12-C13-C14 -166° | 2.72 |

C=CCc1ccc(B(O)O)[nH]1

| conformer | shape | relative energy (kcal/mol) |
| --- | --- | --- |
| 1 | C1-C2-C3-C4 -116°; C2-C3-C4-C5 -136°; C6-C7-B8-O9 -1°; C7-B8-O9-H19 0°; C7-B8-O10-H20 -180° | 0.00 |
| 2 | C1-C2-C3-C4 123°; C2-C3-C4-C5 -92°; C6-C7-B8-O9 0°; C7-B8-O9-H19 0°; C7-B8-O10-H20 180° | 1.47 |

c1cc2c(cc1OC1CCCC1)CCCCCC2

| conformer | shape | relative energy (kcal/mol) |
| --- | --- | --- |
| 1 | C5-C6-O7-C8 7°; C6-O7-C8-C9 75° | 0.00 |
| 2 | C5-C6-O7-C8 177°; C6-O7-C8-C9 173° | 4.06 |
| 3 | C5-C6-O7-C8 -177°; C6-O7-C8-C9 76° | 4.16 |
| 4 | C5-C6-O7-C8 -1°; C6-O7-C8-C9 173° | 4.28 |
| 5 | C5-C6-O7-C8 0°; C6-O7-C8-C9 173° | 4.30 |

Sc1nnn(C[C@]23CCCC[C@H]2N[C@H]2SCNC[C@@H]23)n1

| conformer | shape | relative energy (kcal/mol) |
| --- | --- | --- |
| 1 | H21-S1-C2-N3 1°; N4-N5-C6-C7 -102°; N5-C6-C7-C8 157°; C6 on C7 axial; C19 on C7 equatorial; N13 on C12 axial; N13 on C14 equatorial; C7 on C19 equatorial | 0.00 |
| 2 | H21-S1-C2-N3 -1°; N4-N5-C6-C7 -75°; N5-C6-C7-C8 -36°; C6 on C7 axial; C19 on C7 equatorial; N13 on C12 axial; N13 on C14 equatorial; C7 on C19 equatorial | 0.66 |
| 3 | H21-S1-C2-N3 -1°; N4-N5-C6-C7 -104°; N5-C6-C7-C8 -48°; C6 on C7 axial; C19 on C7 equatorial; N13 on C12 axial; N13 on C14 equatorial; C7 on C19 equatorial | 0.97 |
| 4 | H21-S1-C2-N3 1°; N4-N5-C6-C7 -99°; N5-C6-C7-C8 58° | 1.03 |
| 5 | H21-S1-C2-N3 -178°; N4-N5-C6-C7 -99°; N5-C6-C7-C8 58° | 1.49 |

Sc1nnn(C[C@]23CCCC[C@H]2N[C@@H]2SCNC[C@H]23)n1

| conformer | shape | relative energy (kcal/mol) |
| --- | --- | --- |
| 1 | H21-S1-C2-N3 1°; N4-N5-C6-C7 -94°; N5-C6-C7-C8 -177°; C6 on C7 axial; C19 on C7 equatorial; N13 on C12 axial; N13 on C14 equatorial; C7 on C19 equatorial | 0.00 |
| 2 | H21-S1-C2-N3 -179°; N4-N5-C6-C7 89°; N5-C6-C7-C8 -179°; C6 on C7 axial; C19 on C7 equatorial; N13 on C12 axial; N13 on C14 equatorial; C7 on C19 equatorial | 0.55 |
| 3 | H21-S1-C2-N3 -178°; N4-N5-C6-C7 -99°; N5-C6-C7-C8 -66°; C6 on C7 axial; C19 on C7 equatorial; N13 on C12 axial; N13 on C14 equatorial; C7 on C19 equatorial | 0.94 |
| 4 | H21-S1-C2-N3 2°; N4-N5-C6-C7 -94°; N5-C6-C7-C8 51°; C6 on C7 axial; C19 on C7 equatorial; N13 on C12 axial; N13 on C14 equatorial; C7 on C19 equatorial | 1.76 |
| 5 | H21-S1-C2-N3 -2°; N4-N5-C6-C7 85°; N5-C6-C7-C8 -68° | 1.84 |

Sc1nnn(C[C@]23CCCC[C@@H]2N[C@@H]2SCNC[C@H]23)n1

| conformer | shape | relative energy (kcal/mol) |
| --- | --- | --- |
| 1 | H21-S1-C2-N3 0°; N4-N5-C6-C7 -95°; N5-C6-C7-C8 -68°; C6 on C7 axial; C19 on C7 equatorial; N13 on C12 equatorial; N13 on C14 equatorial; C7 on C19 equatorial | 0.00 |
| 2 | H21-S1-C2-N3 176°; N4-N5-C6-C7 107°; N5-C6-C7-C8 -57°; C6 on C7 axial; C19 on C7 equatorial; N13 on C12 equatorial; N13 on C14 equatorial; C7 on C19 equatorial | 0.48 |
| 3 | H21-S1-C2-N3 -2°; N4-N5-C6-C7 -96°; N5-C6-C7-C8 171°; C6 on C7 axial; C19 on C7 equatorial; N13 on C12 equatorial; N13 on C14 equatorial; C7 on C19 equatorial | 2.44 |
| 4 | H21-S1-C2-N3 166°; N4-N5-C6-C7 -97°; N5-C6-C7-C8 170°; C6 on C7 axial; C19 on C7 equatorial; N13 on C12 equatorial; N13 on C14 equatorial; C7 on C19 equatorial | 2.57 |
| 5 | H21-S1-C2-N3 -179°; N4-N5-C6-C7 98°; N5-C6-C7-C8 30°; C6 on C7 axial; C19 on C7 equatorial; N13 on C12 equatorial; N13 on C14 equatorial; C7 on C19 equatorial | 4.92 |